# Calculated acidities of C#CCC=CC(=O)O (gas phase, 298.15 K, from a machine-learned potential, ±1.9 kJ/mol)

{"ion_formed": "C#CCC=CC(=O)[O-]", "atom": "O", "deprotonation_enthalpy_kj_per_mol": 1431}
{"ion_formed": "[C-]#CCC=CC(=O)O", "atom": "C", "deprotonation_enthalpy_kj_per_mol": 1559}